## Dissociation curves, computed (gas phase, molecules kept rigid in the shapes that they have in contact, zero with the same shapes far apart, from a machine-learned potential, ±0.1 kcal/mol)

### CP(C)CF and methylamine (CN), P···N

| distance (Å) | energy (kcal/mol) |
| --- | --- |
| 2.99 | -2.2 |
| 3.19 | -3.6 |
| 3.39 | -4.0 |
| 3.59 | -3.8 |
| 3.79 | -3.4 |
| 4.09 | -2.6 |
| 4.39 | -2.0 |
| 4.89 | -1.2 |
| 5.39 | -0.7 |
| 6.39 | -0.3 |
| 7.39 | -0.1 |
| 9.39 | 0.0 |

### [SiH3]CCBr and formamide (NC=O), Br···H

| distance (Å) | energy (kcal/mol) |
| --- | --- |
| 2.22 | -3.4 |
| 2.42 | -6.5 |
| 2.62 | -7.2 |
| 2.82 | -6.8 |
| 3.02 | -6.0 |
| 3.32 | -4.7 |
| 3.62 | -3.6 |
| 4.12 | -2.3 |
| 4.62 | -1.5 |
| 5.62 | -0.7 |
| 6.62 | -0.4 |
| 8.62 | -0.2 |